Effects of one substituent, computed (gas phase, 298.15 K, ±0.5 kcal/mol)

**Bond dissociation enthalpy**

substituent: molecule, product, bond dissociation enthalpy (kcal/mol)
- H: C=CC(O)OC(C)=O, C=C[C](O)OC(C)=O + [H], 85.3
- cyanomethyl: C=CC(O)OC(=O)CCC#N, C=C[C](O)OC(=O)CCC#N + [H], 86.0
- 4-nitrophenyl: C=CC(O)OC(=O)Cc1ccc([N+](=O)[O-])cc1, C=C[C](O)OC(=O)Cc1ccc([N+](=O)[O-])cc1 + [H], 86.0
- acetamido: C=CC(O)OC(=O)CNC(C)=O, C=C[C](O)OC(=O)CNC(C)=O + [H], 86.1
- formyl: C=CC(O)OC(=O)CC=O, C=C[C](O)OC(=O)CC=O + [H], 86.2
- aminomethyl: C=CC(O)OC(=O)CCN, C=C[C](O)OC(=O)CCN + [H], 86.4

- bromo: CC(C)(Br)CC#N, [CH2]C(C)(Br)CC#N + [H], 100.6
- carbamoyl: CC(C)(CC#N)C(N)=O, [CH2]C(C)(CC#N)C(N)=O + [H], 101.4
- isopropyl: CC(C)C(C)(C)CC#N, [CH2]C(C)(CC#N)C(C)C + [H], 101.9
- amino: CC(C)(N)CC#N, [CH2]C(C)(N)CC#N + [H], 102.2
- formyl: CC(C)(C=O)CC#N, [CH2]C(C)(C=O)CC#N + [H], 102.3
- chloro: CC(C)(Cl)CC#N, [CH2]C(C)(Cl)CC#N + [H], 102.3
- cyclopropyl: CC(C)(CC#N)C1CC1, [CH2]C(C)(CC#N)C1CC1 + [H], 102.3
- aminomethyl: CC(C)(CN)CC#N, [CH2]C(C)(CN)CC#N + [H], 102.4
- benzyl: CC(C)(CC#N)Cc1ccccc1, [CH2]C(C)(CC#N)Cc1ccccc1 + [H], 102.5
- hydroxymethyl: CC(C)(CO)CC#N, [CH2]C(C)(CO)CC#N + [H], 102.8
- phenyl: CC(C)(CC#N)c1ccccc1, [CH2]C(C)(CC#N)c1ccccc1 + [H], 102.8
- methoxycarbonyl: COC(=O)C(C)(C)CC#N, [CH2]C(C)(CC#N)C(=O)OC + [H], 102.9
- methoxy: COC(C)(C)CC#N, [CH2]C(C)(CC#N)OC + [H], 103.1
- acetoxy: CC(=O)OC(C)(C)CC#N, [CH2]C(C)(CC#N)OC(C)=O + [H], 103.4
- ethynyl: C#CC(C)(C)CC#N, C#CC([CH2])(C)CC#N + [H], 103.5
- trifluoromethyl: CC(C)(CC#N)C(F)(F)F, [CH2]C(C)(CC#N)C(F)(F)F + [H], 103.6
- acetamido: CC(=O)NC(C)(C)CC#N, [CH2]C(C)(CC#N)NC(C)=O + [H], 103.8
- fluoro: CC(C)(F)CC#N, [CH2]C(C)(F)CC#N + [H], 103.9
- nitro: CC(C)(CC#N)[N+](=O)[O-], [CH2]C(C)(CC#N)[N+](=O)[O-] + [H], 104.2
- cyano: CC(C)(C#N)CC#N, [CH2]C(C)(C#N)CC#N + [H], 104.2

**Hydrogenation of the C=O bond with [H][H]**

substituent: molecule, product, reaction enthalpy (kcal/mol)
- carbamoyl: NC(=O)C(=O)C(=O)Br, NC(=O)C(O)C(=O)Br, -27.2
- cyano: N#CC(=O)C(=O)Br, N#CC(O)C(=O)Br, -26.4
- H: O=CC(=O)Br, O=C(Br)CO, -26.0
- benzyl: O=C(Br)C(=O)Cc1ccccc1, O=C(Br)C(O)Cc1ccccc1, -22.3
- 4-chlorophenyl: O=C(Br)C(=O)c1ccc(Cl)cc1, O=C(Br)C(O)c1ccc(Cl)cc1, -19.7
- 2-thienyl: O=C(Br)C(=O)c1cccs1, O=C(Br)C(O)c1cccs1, -17.3